**Conformers, computed (gas phase, atoms numbered as in the SMILES, hydrogens last, machine-learned potential, ±0.004 eV)**

O/N=C/[C@H]1OCCC[C@@H](Br)S1

conformer: shape | energy above the lowest (eV)
- 1: H12-O1-N2-C3 -180°; N2-C3-C4-O5 123° | 0.000
- 2: H12-O1-N2-C3 180°; N2-C3-C4-O5 122° | 0.002
- 3: H12-O1-N2-C3 179°; N2-C3-C4-O5 120° | 0.092

O/N=C\[C@H]1OCCC[C@@H](Br)S1

- 1: H12-O1-N2-C3 -179°; N2-C3-C4-O5 149° | 0.000
- 2: H12-O1-N2-C3 -179°; N2-C3-C4-O5 150° | 0.002
- 3: H12-O1-N2-C3 -179°; N2-C3-C4-O5 149° | 0.095

NC(=O)c1ccc(C2CCC2)o1

- 1: H13-N1-C2-O3 179°; N1-C2-C4-C5 -180°; C6-C7-C8-C9 127° | 0.000
- 2: H13-N1-C2-O3 -3°; N1-C2-C4-C5 -179°; C6-C7-C8-C9 -103° | 0.048
- 3: H13-N1-C2-O3 1°; N1-C2-C4-C5 -180°; C6-C7-C8-C9 -53° | 0.050
- 4: H13-N1-C2-O3 -175°; N1-C2-C4-C5 180°; C6-C7-C8-C9 131° | 0.056
- 5: H13-N1-C2-O3 -3°; N1-C2-C4-C5 -179°; C6-C7-C8-C9 -172° | 0.087

CS(=O)(=O)[C@H]1CCN(C2CC2)C(=O)C1

- 1: C1-S2-C5-C6 178°; C7-N8-C9-C10 136° | 0.000
- 2: C1-S2-C5-C6 66°; C7-N8-C9-C10 136° | 0.046
- 3: C1-S2-C5-C6 -63°; C7-N8-C9-C10 135° | 0.054
- 4: C1-S2-C5-C6 179°; C7-N8-C9-C10 125° | 0.077
- 5: C1-S2-C5-C6 -71°; C7-N8-C9-C10 131° | 0.080

OCC[C@H]1CC[C@H](c2ccccc2)C1

- 1: H15-O1-C2-C3 -179°; O1-C2-C3-C4 -60°; C2-C3-C4-C5 -178°; C6-C7-C8-C9 -70° | 0.000
- 2: H15-O1-C2-C3 62°; O1-C2-C3-C4 59°; C2-C3-C4-C5 64°; C6-C7-C8-C9 -66° | 0.017
- 3: H15-O1-C2-C3 -59°; O1-C2-C3-C4 -180°; C2-C3-C4-C5 65°; C6-C7-C8-C9 112° | 0.027
- 4: H15-O1-C2-C3 179°; O1-C2-C3-C4 178°; C2-C3-C4-C5 64°; C6-C7-C8-C9 -69° | 0.027
- 5: H15-O1-C2-C3 180°; O1-C2-C3-C4 -62°; C2-C3-C4-C5 177°; C6-C7-C8-C9 -169° | 0.043

OCC[C@H]1CC[C@@H](c2ccccc2)C1

- 1: H15-O1-C2-C3 -179°; O1-C2-C3-C4 60°; C2-C3-C4-C5 61°; C6-C7-C8-C9 -122° | 0.000
- 2: H15-O1-C2-C3 -65°; O1-C2-C3-C4 -60°; C2-C3-C4-C5 180°; C6-C7-C8-C9 51° | 0.015
- 3: H15-O1-C2-C3 62°; O1-C2-C3-C4 176°; C2-C3-C4-C5 63°; C6-C7-C8-C9 -124° | 0.025
- 4: H15-O1-C2-C3 179°; O1-C2-C3-C4 178°; C2-C3-C4-C5 65°; C6-C7-C8-C9 -129° | 0.026
- 5: H15-O1-C2-C3 62°; O1-C2-C3-C4 59°; C2-C3-C4-C5 62°; C6-C7-C8-C9 132° | 0.038